Bond strengths of CC(=O)COC(=O)CN, calculated (isolated molecules, 298.15 K, some bonds left out, machine-learned potential, ±0.5 kcal/mol)

| bond | radicals formed | bond dissociation enthalpy (kcal/mol) |
| --- | --- | --- |
| N-H | CC(=O)COC(=O)C[NH] + [H] (hydrogen atom) | 100.0 |
| C-O | CC(=O)C[O] + NC[C]=O | 98.1 |
| C-H | [CH2]C(=O)COC(=O)CN + [H] (hydrogen atom) | 96.4 |
| C-H | CC(=O)[CH]OC(=O)CN + [H] (hydrogen atom) | 89.3 |
| C-C | CC(=O)CO[C]=O + [CH2]N | 87.7 |
| C-C | [CH3] (methyl radical) + NCC(=O)OC[C]=O | 84.9 |
| C-N | [CH2]C(=O)OCC(C)=O + [NH2] (amino radical) | 82.0 |
| C-C | C[C]=O (acetyl radical) + [CH2]OC(=O)CN | 81.2 |
| C-H | CC(=O)COC(=O)[CH]N + [H] (hydrogen atom) | 79.9 |